**Conformers, calculated (gas phase, atoms numbered as in the SMILES, hydrogens last, from a machine-learned potential, ±0.1 kcal/mol)**

CC[C@]1(N)[C@@H](SC)CC[C@H]2OCN(COc3ncon3)[C@@H]21:

conformer,shape,ΔE (kcal/mol)
1,C1-C2-C3-N4 -173°; C2-C3-N4-H27 -55°; C3-C5-S6-C7 -154°; C12-N13-C14-O15 62°; N13-C14-O15-C16 177°,0.00
2,C1-C2-C3-N4 -64°; C2-C3-N4-H27 -171°; C3-C5-S6-C7 102°; C12-N13-C14-O15 -77°; N13-C14-O15-C16 -74°; C2 on C3 axial; N4 on C3 equatorial; S6 on C5 axial; O11 on C10 equatorial; N13 on C21 equatorial; hydrogen bond N4-H···N20 2.29 Å,1.43
3,C1-C2-C3-N4 -58°; C2-C3-N4-H27 -44°; C3-C5-S6-C7 -142°; C12-N13-C14-O15 -58°; N13-C14-O15-C16 -74°; C2 on C3 axial; N4 on C3 equatorial; S6 on C5 axial; O11 on C10 equatorial; N13 on C21 equatorial,1.96
4,C1-C2-C3-N4 -58°; C2-C3-N4-H27 -48°; C3-C5-S6-C7 -106°; C12-N13-C14-O15 -58°; N13-C14-O15-C16 -73°; C2 on C3 axial; N4 on C3 equatorial; S6 on C5 axial; O11 on C10 equatorial; N13 on C21 equatorial,1.98
5,C1-C2-C3-N4 -63°; C2-C3-N4-H27 -169°; C3-C5-S6-C7 101°; C12-N13-C14-O15 -75°; N13-C14-O15-C16 -68°; C2 on C3 axial; N4 on C3 equatorial; S6 on C5 axial; O11 on C10 equatorial; N13 on C21 equatorial,2.00

COCC1=C[C@H]1S(C)(=O)=O:

conformer,shape,ΔE (kcal/mol)
1,C1-O2-C3-C4 74°; O2-C3-C4-C5 -124°; C5-C6-S7-C8 138°,0.00
2,C1-O2-C3-C4 82°; O2-C3-C4-C5 143°; C5-C6-S7-C8 -78°,1.30
3,C1-O2-C3-C4 -177°; O2-C3-C4-C5 9°; C5-C6-S7-C8 -73°,1.55
4,C1-O2-C3-C4 178°; O2-C3-C4-C5 169°; C5-C6-S7-C8 147°,1.70

CN(C)CNC(=O)OCc1ccccc1:

conformer,shape,ΔE (kcal/mol)
1,C1-N2-C4-N5 63°; N2-C4-N5-C6 -93°; C4-N5-C6-O7 -8°; N5-C6-O8-C9 -172°; C6-O8-C9-C10 83°,0.00
2,C1-N2-C4-N5 69°; N2-C4-N5-C6 -100°; C4-N5-C6-O7 -12°; N5-C6-O8-C9 -174°; C6-O8-C9-C10 82°,0.50
3,C1-N2-C4-N5 -62°; N2-C4-N5-C6 -89°; C4-N5-C6-O7 166°; N5-C6-O8-C9 172°; C6-O8-C9-C10 -87°,0.96
4,C1-N2-C4-N5 -64°; N2-C4-N5-C6 -95°; C4-N5-C6-O7 -4°; N5-C6-O8-C9 180°; C6-O8-C9-C10 178°,1.20